Geometry, calculated (isolated molecules, Å, at the energy minimum)

**CN1CN(C(C)(C)C/C=N\O)C[C@@H]2SCN[C@H]21, C11H22N4OS**

39
CN1CN(C(C)(C)C/C=N\O)C[C@@H]2SCN[C@H]21 C11H22N4OS
H -0.832 3.128 0.260
H -0.306 0.606 -2.681
C -1.499 1.126 -0.319
H -1.132 -1.493 -0.611
O -3.155 -0.188 -3.894
C -1.143 2.582 -0.629
C 2.669 -3.253 1.213
N 3.059 -1.865 1.090
C -1.368 0.417 -2.750
H 0.770 1.964 0.710
H -0.892 -1.290 1.132
H 3.414 -3.908 0.773
H -2.021 3.088 -1.028
H 2.522 -3.509 2.258
H -0.345 2.640 -1.369
N -0.257 0.347 -0.106
H 2.378 0.836 2.876
H 0.220 0.782 1.919
H -3.322 -0.444 -4.803
H -2.772 0.070 1.100
C -2.453 1.088 0.879
H 1.352 -1.297 2.096
H 1.325 -1.475 -0.935
N -1.769 0.060 -3.908
H -3.344 1.678 0.664
C 0.636 0.903 0.894
S 1.027 -3.494 0.343
C -2.235 0.554 -1.539
C 2.804 0.930 1.866
N 1.968 0.294 0.856
H 2.907 1.987 1.628
H 3.493 -1.712 0.185
H -1.984 1.504 1.771
C -0.463 -1.081 0.140
C 0.908 -1.716 0.043
H -2.687 -0.414 -1.315
C 1.816 -1.117 1.107
H -3.077 1.207 -1.777
H 3.786 0.467 1.864

Rotational constants (GHz): 0.618, 0.267, 0.215

**CN1CN[C@@H](Br)[C@@H](C(F)(F)F)[C@@H]([N+](=O)[O-])C1, C7H11BrF3N3O2**

27
CN1CN[C@@H](Br)[C@@H](C(F)(F)F)[C@@H]([N+](=O)[O-])C1 C7H11BrF3N3O2
H 1.323 1.264 -0.766
H 0.703 -0.265 -2.467
C 0.480 0.365 0.969
H -0.867 1.667 -2.540
O 3.429 0.363 -0.565
Br 0.026 -2.526 1.430
H -2.586 -0.805 1.342
F 2.373 -0.367 2.241
C -1.437 1.281 -1.696
H -0.746 -0.454 2.502
F 2.233 1.721 1.734
O 2.542 -1.611 -0.448
F 0.927 0.883 3.224
H -1.210 1.893 -0.815
H -2.497 1.403 -1.916
C 1.103 0.251 -0.442
N -1.145 -0.129 -1.535
N 2.475 -0.396 -0.474
C 0.252 -0.480 -1.495
H -1.742 -1.902 -0.707
N -1.837 -0.411 0.790
H 0.338 -1.549 -1.317
C 1.522 0.635 2.049
C -0.596 -0.621 1.442
H -3.015 -0.675 -0.873
H -0.076 1.305 0.937
C -1.971 -0.838 -0.607

Rotational constants (GHz): 0.475, 0.409, 0.341

**CN1CN[C@@H](Br)[C@@H](C(F)(F)F)[C@H]([N+](=O)[O-])C1, C7H11BrF3N3O2**

27
CN1CN[C@@H](Br)[C@@H](C(F)(F)F)[C@H]([N+](=O)[O-])C1 C7H11BrF3N3O2
C 1.889 0.246 2.286
H -1.843 1.129 1.378
C 1.351 -0.001 -0.038
N 0.529 -2.233 -0.528
H 1.631 0.919 -0.564
H 0.731 -0.742 -1.951
H -1.499 -0.891 0.048
Br -0.483 2.302 -1.840
O 1.467 -2.820 -1.045
C 0.374 -0.775 -0.925
H 0.045 1.872 2.360
O -0.220 -2.703 0.309
H -2.451 1.275 -0.805
C 0.142 1.570 1.320
C -1.401 1.119 -0.574
H 1.464 0.422 3.272
F -1.518 -0.349 -3.168
H 0.736 2.332 0.799
C -1.091 -0.370 -0.821
H 2.251 -0.609 0.043
N -1.188 1.592 0.762
F -3.186 -0.691 -1.849
C -1.875 -0.906 -2.009
N 0.824 0.277 1.290
H 2.668 0.999 2.104
H 2.353 -0.738 2.287
F -1.701 -2.225 -2.142

Rotational constants (GHz): 0.463, 0.424, 0.277

**CN1CN[C@@H](Br)[C@H](C(F)(F)F)[C@H]([N+](=O)[O-])C1, C7H11BrF3N3O2**

27
CN1CN[C@@H](Br)[C@H](C(F)(F)F)[C@H]([N+](=O)[O-])C1 C7H11BrF3N3O2
H 2.607 1.144 1.898
N -0.838 -2.174 -0.031
F -1.040 -0.849 -3.327
H 0.945 0.469 -1.216
O -1.651 -2.235 -0.937
H 1.869 -0.878 1.242
H -2.017 0.178 -1.575
H 1.493 2.507 2.015
H 1.322 1.132 3.123
F 0.756 -1.923 -2.825
C -0.654 1.266 1.286
C 0.815 -0.641 1.107
H 0.265 -1.117 1.925
Br -0.981 2.422 -1.790
C -1.185 0.581 -1.013
H -0.658 2.350 1.129
C 0.100 -0.210 -1.302
H -1.037 1.052 2.296
N -1.519 0.572 0.357
C 0.151 -0.729 -2.748
F 0.867 0.109 -3.508
H 1.114 -1.962 -0.578
O -0.872 -2.838 0.990
C 0.355 -1.266 -0.229
H -2.488 0.808 0.506
C 1.575 1.424 2.094
N 0.705 0.808 1.109

Rotational constants (GHz): 0.465, 0.415, 0.284

**CN1CN[C@@H](CSc2ccc[nH]2)C1, C9H15N3S**

28
CN1CN[C@@H](CSc2ccc[nH]2)C1 C9H15N3S
C 1.666 -0.469 0.104
H -0.001 2.306 1.153
H -1.460 2.183 -0.897
H -0.334 4.226 -0.256
H 1.432 4.311 -0.415
N -1.222 -2.263 0.050
C -2.077 -2.960 0.851
S 1.408 -2.095 -0.667
N -0.398 0.380 -1.022
H -1.746 -4.611 2.247
H -0.648 1.906 -2.458
H 0.427 4.254 -1.863
C -1.348 -3.898 1.547
H 2.384 0.032 -0.550
H 2.117 -0.600 1.087
C 0.738 1.858 0.470
H 0.152 -0.081 -1.740
H -1.432 -1.440 -0.502
H -3.129 -2.737 0.866
N 0.636 2.438 -0.861
C 0.060 -2.717 0.244
C -0.555 1.780 -1.380
H 1.731 2.008 0.892
H -0.198 -0.017 1.046
C 0.530 3.881 -0.845
C 0.405 0.377 0.227
H 0.856 -4.312 1.505
C 0.008 -3.743 1.166

Rotational constants (GHz): 1.632, 0.380, 0.345

**CN1CN[C@@H](S(C)(=O)=O)C[C@@H]2CC[C@H](OC3CCCC3)[C@@H]21, C15H28N2O3S**

49
CN1CN[C@@H](S(C)(=O)=O)C[C@@H]2CC[C@H](OC3CCCC3)[C@@H]21 C15H28N2O3S
H -2.419 -1.124 -0.762
H -0.760 1.169 -0.413
C -1.381 1.131 0.488
H 1.359 -2.252 -2.200
C 1.586 -2.203 0.476
H -0.374 -3.043 -3.644
H 0.739 4.977 3.795
H -3.569 -0.322 0.325
H -0.796 -1.865 1.874
C 1.724 -1.650 1.907
H 0.962 2.771 0.674
H 2.312 -1.732 -0.187
C 0.788 -0.483 -3.359
H -2.455 -0.972 -3.131
H -0.646 0.584 -4.630
N -1.599 -0.215 0.994
C 0.650 2.070 1.454
H 2.427 0.883 1.630
S 1.181 2.864 2.976
H 1.403 -2.399 2.632
C -1.522 -1.185 -3.649
H 1.475 0.564 0.193
C 0.509 4.491 2.850
H -0.433 -2.678 -0.246
C -2.657 -0.916 0.289
C 0.172 -1.801 0.003
C 0.509 -1.579 -2.346
O 0.533 2.197 4.074
C -0.441 -1.061 1.219
H -1.089 1.658 2.405
H 1.755 -3.278 0.434
H -1.289 -2.808 -2.168
N -0.797 2.002 1.496
C 0.766 -0.455 1.955
O 0.197 -0.929 -1.117
C 1.407 0.751 1.265
H 1.234 -0.931 -4.249
H -0.563 4.415 2.698
C -0.608 0.059 -3.677
O 2.613 2.966 2.952
H -2.369 1.514 0.227
C -0.713 -2.290 -2.932
H 0.994 5.010 2.028
H 2.749 -1.375 2.152
H 0.505 -0.196 2.982
H -0.907 0.762 -2.900
H -2.851 -1.864 0.790
H -1.784 -1.500 -4.658
H 1.473 0.267 -2.970

Rotational constants (GHz): 0.530, 0.171, 0.164